## Calculated bonds broken and formed (isolated molecules, 298.15 K, bond dissociation enthalpies in kJ/mol, ±3 kJ/mol)

CC(C)(C)c1cc(-c2ccncc2)n[nH]1 + chlorine, ClCl → CC(C)(C)c1cc(Cl)n[nH]1 + Clc1ccncc1: ΔH -58.2 kJ/mol
  broken: C-C in CC(C)(C)c1cc(-c2ccncc2)n[nH]1 519.3, Cl-Cl in chlorine, ClCl 242.0
  formed: C-Cl in CC(C)(C)c1cc(Cl)n[nH]1 417.9, C-Cl in Clc1ccncc1 401.6

c1ccc(Cc2ncc(C3CC3)cn2)cc1 + hydrogen peroxide, OO → hydroxycyclopropane, OC1CC1 + Oc1cnc(Cc2ccccc2)nc1: ΔH -205.6 kJ/mol
  broken: C-C in c1ccc(Cc2ncc(C3CC3)cn2)cc1 479.2, O-O in hydrogen peroxide, OO 209.5
  formed: C-O in hydroxycyclopropane, OC1CC1 429.6, C-O in Oc1cnc(Cc2ccccc2)nc1 464.7